# Acidities (computed, isolated molecules, 298.15 K, ±0.02 eV)

## CC(C)c1c[nH]c(C(F)(F)F)n1

ion formed	atom	deprotonation enthalpy (eV)
CC(C)c1c[n-]c(C(F)(F)F)n1	N	14.531

## c1n[nH]c2c1CCN2

ion formed	atom	deprotonation enthalpy (eV)
c1n[n-]c2c1CCN2	N	15.324
c1n[nH]c2c1CC[N-]2	N	15.670

## CC(=O)C1CCC(C)C1

ion formed	atom	deprotonation enthalpy (eV)
[CH2-]C(=O)C1CCC(C)C1	C	15.871
CC(=O)[C-]1CCC(C)C1	C	15.951